**Calculated electron affinities of radicals (gas phase, 298.15 K, from a machine-learned potential, ±0.02 eV)**

radical: anion; electron affinity (eV)
- [NH]CC1CCC(F)C1: [NH-]CC1CCC(F)C1; 1.028
- NCC1CCC([O])C1: NCC1CCC([O-])C1; 1.992
- [NH]CC1CCC([SiH3])C1: [NH-]CC1CCC([SiH3])C1; 1.006
- [NH]CC1CCC(c2ccccc2)C1: [NH-]CC1CCC(c2ccccc2)C1; 1.092
- [NH]CC1CCCC1: [NH-]CC1CCCC1; 0.775
- [NH]c1ccc(C2CCC(C(F)(F)F)C2)cc1: [NH-]c1ccc(C2CCC(C(F)(F)F)C2)cc1; 1.754